Computed isomers of C3H5NO3 (gas phase, 298.15 K, ±0.3 kcal/mol)

isomer                    relative enthalpy (kcal/mol)
C=C[C@@H](O)[N+](=O)[O-]  0.0
C/C=C/O[N+](=O)[O-]       27.7